Computed electron affinities of radicals (gas phase, 298.15 K, from a machine-learned potential, ±0.5 kcal/mol):

radical	anion	electron affinity (kcal/mol)
CN=C(C[NH])CC(C)=O	CN=C(C[NH-])CC(C)=O	33.7
CN=C([CH]C(C)=O)CN	CN=C([CH-]C(C)=O)CN	63.0
[CH2]C(=O)CC(CN)=NC	[CH2-]C(=O)CC(CN)=NC	51.3
CN=C(C[NH])CC(F)F	CN=C(C[NH-])CC(F)F	34.2
CN=C(C[O])CC#N	CN=C(C[O-])CC#N	64.5
CN=C([CH]C#N)CO	CN=C([CH-]C#N)CO	64.1